Conformers, computed (isolated molecules, atoms numbered as in the SMILES, hydrogens last, machine-learned potential, ±0.4 kJ/mol)

**O=C(Oc1ccccc1)[C@@]12CSC[C@@H](Sc3cnon3)[C@@H]1CSN2**

conformer  shape                                                                                               relative energy (kJ/mol)
1          O1-C2-O3-C4 5°; C2-O3-C4-C5 77°; O1-C2-C10-C11 -122°; C13-C14-S15-C16 -76°; C14-S15-C16-C17 177°    0.0
2          O1-C2-O3-C4 -5°; C2-O3-C4-C5 75°; O1-C2-C10-C11 80°; C13-C14-S15-C16 -76°; C14-S15-C16-C17 179°     8.5
3          O1-C2-O3-C4 1°; C2-O3-C4-C5 -70°; O1-C2-C10-C11 -115°; C13-C14-S15-C16 -77°; C14-S15-C16-C17 -180°  8.7
4          O1-C2-O3-C4 -4°; C2-O3-C4-C5 64°; O1-C2-C10-C11 113°; C13-C14-S15-C16 67°; C14-S15-C16-C17 175°     9.3
5          O1-C2-O3-C4 -5°; C2-O3-C4-C5 -106°; O1-C2-C10-C11 79°; C13-C14-S15-C16 -139°; C14-S15-C16-C17 178°  12.9

**O=C(Oc1ccccc1)[C@@]12CSC[C@@H](Sc3cnon3)[C@H]1CSN2**

conformer  shape                                                                                                                                                                                  relative energy (kJ/mol)
1          O1-C2-O3-C4 -2°; C2-O3-C4-C5 115°; O1-C2-C10-C11 -126°; C13-C14-S15-C16 -77°; C14-S15-C16-C17 -178°; C2 on C10 axial; N24 on C10 equatorial; S15 on C14 axial; C22 on C21 equatorial   0.0
2          O1-C2-O3-C4 -18°; C2-O3-C4-C5 161°; O1-C2-C10-C11 15°; C13-C14-S15-C16 -158°; C14-S15-C16-C17 -160°; C2 on C10 axial; N24 on C10 equatorial; S15 on C14 axial; C22 on C21 equatorial   2.2
3          O1-C2-O3-C4 7°; C2-O3-C4-C5 -105°; O1-C2-C10-C11 -172°; C13-C14-S15-C16 -155°; C14-S15-C16-C17 -166°; C2 on C10 axial; N24 on C10 equatorial; S15 on C14 axial; C22 on C21 equatorial  10.7
4          O1-C2-O3-C4 5°; C2-O3-C4-C5 95°; O1-C2-C10-C11 -137°; C13-C14-S15-C16 32°; C14-S15-C16-C17 110°; C2 on C10 axial; N24 on C10 equatorial; S15 on C14 axial; C22 on C21 equatorial       13.7

**O=C(Oc1ccccc1)[C@@]12CSC[C@H](Sc3cnon3)[C@@H]1CSN2**

conformer  shape                                                                                                                                                                               relative energy (kJ/mol)
1          O1-C2-O3-C4 6°; C2-O3-C4-C5 -118°; O1-C2-C10-C11 -143°; C13-C14-S15-C16 76°; C14-S15-C16-C17 179°; C2 on C10 axial; N24 on C10 equatorial; S15 on C14 equatorial; C22 on C21 axial  0.0
2          O1-C2-O3-C4 -2°; C2-O3-C4-C5 -119°; O1-C2-C10-C11 5°; C13-C14-S15-C16 162°; C14-S15-C16-C17 176°; C2 on C10 axial; N24 on C10 equatorial; S15 on C14 equatorial; C22 on C21 axial   3.5
3          O1-C2-O3-C4 5°; C2-O3-C4-C5 70°; O1-C2-C10-C11 152°; C13-C14-S15-C16 159°; C14-S15-C16-C17 176°; C2 on C10 axial; N24 on C10 equatorial; S15 on C14 equatorial; C22 on C21 axial    7.1
4          O1-C2-O3-C4 1°; C2-O3-C4-C5 123°; O1-C2-C10-C11 -20°; C13-C14-S15-C16 76°; C14-S15-C16-C17 -179°                                                                                    21.2
5          O1-C2-O3-C4 1°; C2-O3-C4-C5 64°; O1-C2-C10-C11 102°; C13-C14-S15-C16 76°; C14-S15-C16-C17 -179°                                                                                     28.8

**O=C(Oc1ccccc1)[C@@]12CSC[C@H](Sc3cnon3)[C@H]1CSN2**

conformer  shape                                                                                                                                                                                      relative energy (kJ/mol)
1          O1-C2-O3-C4 1°; C2-O3-C4-C5 82°; O1-C2-C10-C11 -125°; C13-C14-S15-C16 -67°; C14-S15-C16-C17 -177°; C2 on C10 axial; N24 on C10 equatorial; S15 on C14 equatorial; C22 on C21 equatorial    0.0
2          O1-C2-O3-C4 -3°; C2-O3-C4-C5 104°; O1-C2-C10-C11 -126°; C13-C14-S15-C16 -68°; C14-S15-C16-C17 -177°; C2 on C10 axial; N24 on C10 equatorial; S15 on C14 equatorial; C22 on C21 equatorial  0.2
3          O1-C2-O3-C4 1°; C2-O3-C4-C5 82°; O1-C2-C10-C11 -124°; C13-C14-S15-C16 68°; C14-S15-C16-C17 51°; C2 on C10 axial; N24 on C10 equatorial; S15 on C14 equatorial; C22 on C21 equatorial       8.0
4          O1-C2-O3-C4 -1°; C2-O3-C4-C5 100°; O1-C2-C10-C11 -122°; C13-C14-S15-C16 -67°; C14-S15-C16-C17 -177°; C2 on C10 axial; N24 on C10 equatorial; S15 on C14 equatorial; C22 on C21 equatorial  9.8

**O=[N+]([O-])c1ccc(/C=C/C=C/CCl)cc1**

conformer  shape                                                                            relative energy (kJ/mol)
1          O1-N2-C4-C5 179°; C6-C7-C8-C9 -10°; C8-C9-C10-C11 179°; C10-C11-C12-Cl13 115°    0.0
2          O1-N2-C4-C5 0°; C6-C7-C8-C9 6°; C8-C9-C10-C11 180°; C10-C11-C12-Cl13 0°          2.3
3          O1-N2-C4-C5 -2°; C6-C7-C8-C9 166°; C8-C9-C10-C11 -33°; C10-C11-C12-Cl13 -115°    12.7
4          O1-N2-C4-C5 -179°; C6-C7-C8-C9 -167°; C8-C9-C10-C11 30°; C10-C11-C12-Cl13 -118°  13.0
5          O1-N2-C4-C5 -178°; C6-C7-C8-C9 174°; C8-C9-C10-C11 -31°; C10-C11-C12-Cl13 1°     15.8

**O=[N+]([O-])c1ccc(/C=C\C=C/CCl)cc1**

conformer  shape                                                                           relative energy (kJ/mol)
1          O1-N2-C4-C5 -180°; C6-C7-C8-C9 -37°; C8-C9-C10-C11 168°; C10-C11-C12-Cl13 116°  0.0
2          O1-N2-C4-C5 -178°; C6-C7-C8-C9 143°; C8-C9-C10-C11 172°; C10-C11-C12-Cl13 101°  0.0
3          O1-N2-C4-C5 -1°; C6-C7-C8-C9 -141°; C8-C9-C10-C11 -172°; C10-C11-C12-Cl13 115°  0.6
4          O1-N2-C4-C5 1°; C6-C7-C8-C9 44°; C8-C9-C10-C11 58°; C10-C11-C12-Cl13 -121°      7.8
5          O1-N2-C4-C5 179°; C6-C7-C8-C9 -148°; C8-C9-C10-C11 51°; C10-C11-C12-Cl13 130°   7.8